Enthalpies of isomers (computed, gas phase, 298.15 K, machine-learned potential, ±0.8 kJ/mol):

C6H9F2N

isomer,relative enthalpy (kJ/mol)
N/C=C\[C@H]1C[C@@H]1C(F)F,0.0
N/C=C\[C@H]1C[C@H]1C(F)F,2.2
N/C=C/[C@H]1C[C@H]1C(F)F,9.0
N/C=C/[C@H]1C[C@@H]1C(F)F,9.1

C7H10O3

isomer,relative enthalpy (kJ/mol)
CC(=O)[C@H]1COC(=O)[C@@H]1C,0.0
CC(=O)[C@H]1COC(=O)[C@H]1C,4.5

C7H13NO3

isomer,relative enthalpy (kJ/mol)
CO[C@H]1CCC[C@H](C(N)=O)O1,0.0
CO[C@H]1CCC[C@@H](C(N)=O)O1,4.8